**Calculated vibrations (isolated molecules, harmonic)**

NC[C@@H]1NC(=O)[C@@H]1F, C4H7FN2O

Harmonic vibrations (cm^-1): 62, 122, 206, 237, 275, 294, 385, 427, 504, 594, 698, 776, 830, 862, 921, 977, 1020, 1082, 1135, 1162, 1178, 1198, 1227, 1303, 1318, 1362, 1375, 1414, 1440, 1512, 1666, 1869, 3013, 3079, 3097, 3123, 3519, 3606, 3630
Zero-point energy: 75.1 kcal/mol
Entropy at 298.15 K (vibrations below 60 cm^-1 counted as 60): 365.6 J/(mol K)
Rotational constants (GHz): 4.006, 1.530, 1.220

NC[C@@H]1NC(=O)[C@H]1F, C4H7FN2O

Harmonic vibrations (cm^-1): 65, 119, 169, 219, 252, 319, 375, 425, 516, 584, 704, 722, 840, 904, 941, 1023, 1030, 1068, 1112, 1148, 1184, 1210, 1231, 1275, 1330, 1361, 1384, 1408, 1450, 1508, 1664, 1867, 2999, 3056, 3082, 3099, 3510, 3597, 3636
Zero-point energy: 74.9 kcal/mol
Entropy at 298.15 K (vibrations below 60 cm^-1 counted as 60): 369.2 J/(mol K)
Rotational constants (GHz): 3.500, 1.419, 1.096

NC[C@@H]1NC(=O)[C@@H]1c1ccco1, C8H10N2O2

Harmonic vibrations (cm^-1): 51, 64, 79, 106, 140, 205, 244, 297, 300, 435, 444, 489, 544, 610, 622, 687, 748, 756, 794, 838, 840, 886, 898, 904, 930, 960, 1002, 1030, 1046, 1068, 1101, 1107, 1144, 1172, 1201, 1212, 1239, 1260, 1273, 1330, 1349, 1378, 1389, 1423, 1446, 1510, 1549, 1643, 1662, 1850, 3010, 3050, 3088, 3091, 3261, 3272, 3292, 3506, 3594, 3625
Zero-point energy: 111.6 kcal/mol
Entropy at 298.15 K (vibrations below 60 cm^-1 counted as 60): 435.8 J/(mol K)
Rotational constants (GHz): 1.346, 0.776, 0.567